Calculated effects of one substituent (gas phase, 298.15 K, machine-learned potential, ±0.02 eV):

**Bond dissociation enthalpy**

substituent: molecule; product; bond dissociation enthalpy (eV)
isopropyl: CC(C)c1cc(Cl)ccn1; CC(C)c1cc(Cl)c[c]n1 + [H]; 4.643
dimethylamino: CN(C)c1cc(Cl)ccn1; CN(C)c1cc(Cl)c[c]n1 + [H]; 4.633
benzyl: Clc1ccnc(Cc2ccccc2)c1; Clc1c[c]nc(Cc2ccccc2)c1 + [H]; 4.661
formyl: O=Cc1cc(Cl)ccn1; O=Cc1cc(Cl)c[c]n1 + [H]; 4.703
methylsulfonyl: CS(=O)(=O)c1cc(Cl)ccn1; CS(=O)(=O)c1cc(Cl)c[c]n1 + [H]; 4.725
bromo: Clc1ccnc(Br)c1; Clc1c[c]nc(Br)c1 + [H]; 4.710
chloro: Clc1ccnc(Cl)c1; Clc1c[c]nc(Cl)c1 + [H]; 4.709
tert-butyl: CC(C)(C)c1cc(Cl)ccn1; CC(C)(C)c1cc(Cl)c[c]n1 + [H]; 4.631
methoxy: COc1cc(Cl)ccn1; COc1cc(Cl)c[c]n1 + [H]; 4.693
acetamido: CC(=O)Nc1cc(Cl)ccn1; CC(=O)Nc1cc(Cl)c[c]n1 + [H]; 4.694
mercapto: Sc1cc(Cl)ccn1; Sc1cc(Cl)c[c]n1 + [H]; 4.690
fluoro: Fc1cc(Cl)ccn1; Fc1cc(Cl)c[c]n1 + [H]; 4.728
vinyl: C=Cc1cc(Cl)ccn1; C=Cc1cc(Cl)c[c]n1 + [H]; 4.643
hydroxymethyl: OCc1cc(Cl)ccn1; OCc1cc(Cl)c[c]n1 + [H]; 4.715
carboxy: O=C(O)c1cc(Cl)ccn1; O=C(O)c1cc(Cl)c[c]n1 + [H]; 4.751
cyano: N#Cc1cc(Cl)ccn1; N#Cc1cc(Cl)c[c]n1 + [H]; 4.710
methylthio: CSc1cc(Cl)ccn1; CSc1cc(Cl)c[c]n1 + [H]; 4.678
H: Clc1ccncc1; Clc1c[c]ncc1 + [H]; 4.666
aminomethyl: NCc1cc(Cl)ccn1; NCc1cc(Cl)c[c]n1 + [H]; 4.655
acetoxy: CC(=O)Oc1cc(Cl)ccn1; CC(=O)Oc1cc(Cl)c[c]n1 + [H]; 4.708
nitro: O=[N+]([O-])c1cc(Cl)ccn1; O=[N+]([O-])c1cc(Cl)c[c]n1 + [H]; 4.737
ethynyl: C#Cc1cc(Cl)ccn1; C#Cc1cc(Cl)c[c]n1 + [H]; 4.669
ethyl: CCc1cc(Cl)ccn1; CCc1cc(Cl)c[c]n1 + [H]; 4.648
phenyl: Clc1ccnc(-c2ccccc2)c1; Clc1c[c]nc(-c2ccccc2)c1 + [H]; 4.648
methoxycarbonyl: COC(=O)c1cc(Cl)ccn1; COC(=O)c1cc(Cl)c[c]n1 + [H]; 4.675
cyclopropyl: Clc1ccnc(C2CC2)c1; Clc1c[c]nc(C2CC2)c1 + [H]; 4.649
carbamoyl: NC(=O)c1cc(Cl)ccn1; NC(=O)c1cc(Cl)c[c]n1 + [H]; 4.707
hydroxy: Oc1cc(Cl)ccn1; Oc1cc(Cl)c[c]n1 + [H]; 4.719
amino: Nc1cc(Cl)ccn1; Nc1cc(Cl)c[c]n1 + [H]; 4.670
acetyl: CC(=O)c1cc(Cl)ccn1; CC(=O)c1cc(Cl)c[c]n1 + [H]; 4.688
trifluoromethyl: FC(F)(F)c1cc(Cl)ccn1; FC(F)(F)c1cc(Cl)c[c]n1 + [H]; 4.709

**Deprotonation enthalpy**

substituent: molecule; product; deprotonation enthalpy (eV)
carboxy: O=C(O)CNC(=O)OCBr; O=C(O)[CH-]NC(=O)OCBr; 15.246
cyano: N#CCNC(=O)OCBr; N#C[CH-]NC(=O)OCBr; 15.507
acetyl: CC(=O)CNC(=O)OCBr; CC(=O)[CH-]NC(=O)OCBr; 15.100
formyl: O=CCNC(=O)OCBr; O=C[CH-]NC(=O)OCBr; 15.083
carbamoyl: NC(=O)CNC(=O)OCBr; NC(=O)[CH-]NC(=O)OCBr; 15.688
nitro: O=C(NC[N+](=O)[O-])OCBr; O=C(N[CH-][N+](=O)[O-])OCBr; 14.796
methylsulfonyl: CS(=O)(=O)CNC(=O)OCBr; CS(=O)(=O)[CH-]NC(=O)OCBr; 15.453
methoxycarbonyl: COC(=O)CNC(=O)OCBr; COC(=O)[CH-]NC(=O)OCBr; 15.542

**Proton affinity**

substituent: molecule; product; proton affinity (eV)
4-(trifluoromethyl)phenyl: COC(=O)C(=S)Cc1ccc(C(F)(F)F)cc1; COC(=O)C(=[SH+])Cc1ccc(C(F)(F)F)cc1; 8.519
2-furyl: COC(=O)C(=S)Cc1ccco1; COC(=O)C(=[SH+])Cc1ccco1; 8.729
H: COC(=O)C(C)=S; COC(=O)C(C)=[SH+]; 8.570
chloromethyl: COC(=O)C(=S)CCCl; COC(=O)C(=[SH+])CCCl; 8.532
ethynyl: C#CCC(=S)C(=O)OC; C#CCC(=[SH+])C(=O)OC; 8.546
methoxycarbonyl: COC(=O)CC(=S)C(=O)OC; COC(=O)CC(=[SH+])C(=O)OC; 8.541